Relaxed molecules: calculated positions (Å); atoms in the order of the SMILES, hydrogens last

C=C/C=C/OCC(=C)CF

Bonds of each atom but hydrogen, with their lengths:
C1: C2 1.338, H11 1.082, H12 1.080
C2: C1 1.338, C3 1.452, H13 1.084
C3: C2 1.452, C4 1.342, H14 1.081
C4: C3 1.342, O5 1.351, H15 1.082
O5: C4 1.351, C6 1.425
C6: O5 1.425, C7 1.495, H16 1.092, H17 1.093
C7: C6 1.495, C8 1.333, C9 1.493
C8: C7 1.333, H18 1.080, H19 1.081
C9: C7 1.493, F10 1.392, H20 1.089, H21 1.088
F10: C9 1.392

Double bonds: C1=C2, C3=C4, C7=C8

Angles: C1–C2–C3 124°, C2–C3–C4 121°, C3–C4–O5 128°, C4–O5–C6 116°, O5–C6–C7 108°, C6–C7–C8 122°, C6–C7–C9 116°, C8–C7–C9 122°, C7–C9–F10 110°

{"atoms": ["C", "C", "C", "C", "O", "C", "C", "C", "C", "F", "H", "H", "H", "H", "H", "H", "H", "H", "H", "H", "H"],
 "positions": [[-2.003, -0.054, -3.844], [-1.634, 0.758, -2.846], [-0.879, 0.327, -1.683], [-0.548, 1.195, -0.715], [0.149, 0.95, 0.416], [0.583, -0.394, 0.602], [1.281, -0.467, 1.922], [2.55, -0.861, 2.028], [0.479, -0.075, 3.119], [-0.656, -0.876, 3.204], [-1.75, -1.106, -3.833], [-2.563, 0.316, -4.69], [-1.907, 1.806, -2.888], [-0.593, -0.714, -1.628], [-0.834, 2.237, -0.768], [1.256, -0.684, -0.208], [-0.288, -1.055, 0.594], [3.03, -0.946, 2.992], [3.137, -1.104, 1.153], [0.137, 0.956, 3.038], [1.053, -0.206, 4.034]]}

CC(=O)Cc1nccc(CC(=O)O)n1

Bonds of each atom but hydrogen, with their lengths:
C1: C2 1.504, H15 1.091, H16 1.091, H17 1.085
C2: C1 1.504, O3 1.209, C4 1.524
O3: C2 1.209
C4: C2 1.524, C5 1.494, H18 1.089, H19 1.093
C5: C4 1.494, N6 1.332, N14 1.337
N6: C5 1.332, C7 1.336
C7: N6 1.336, C8 1.385, H20 1.081
C8: C7 1.385, C9 1.390, H21 1.080
C9: C8 1.390, C10 1.497, N14 1.336
C10: C9 1.497, C11 1.531, H22 1.086, H23 1.091
C11: C10 1.531, O12 1.199, O13 1.333
O12: C11 1.199
O13: C11 1.333, H24 0.976
N14: C5 1.337, C9 1.336

Double bonds: C2=O3, C11=O12
Aromatic bonds: C5:N6, C5:N14, N6:C7, C7:C8, C8:C9, C9:N14

Angles: C1–C2–O3 123°, C1–C2–C4 115°, O3–C2–C4 122°, C2–C4–C5 113°, C4–C5–N6 118°, C4–C5–N14 117°, N6–C5–N14 126°, C5–N6–C7 116°, N6–C7–C8 123°, C7–C8–C9 117°, C8–C9–C10 123°, C8–C9–N14 121°, C10–C9–N14 116°, C9–C10–C11 115°, C10–C11–O12 121°, C10–C11–O13 117°, O12–C11–O13 122°, C5–N14–C9 118°

{"atoms": ["C", "C", "O", "C", "C", "N", "C", "C", "C", "C", "C", "O", "O", "N", "H", "H", "H", "H", "H", "H", "H", "H", "H", "H"],
 "positions": [[-0.905, 2.969, -2.394], [-0.386, 1.846, -1.539], [0.46, 1.073, -1.923], [-1.0, 1.748, -0.148], [-0.271, 0.789, 0.735], [0.424, 1.295, 1.753], [1.088, 0.413, 2.505], [1.069, -0.949, 2.255], [0.312, -1.379, 1.171], [0.209, -2.818, 0.773], [0.683, -3.138, -0.647], [1.243, -4.169, -0.895], [0.397, -2.244, -1.593], [-0.362, -0.506, 0.417], [-0.549, 3.917, -1.989], [-1.995, 2.997, -2.37], [-0.552, 2.854, -3.414], [-1.016, 2.735, 0.311], [-2.035, 1.423, -0.279], [1.654, 0.819, 3.332], [1.618, -1.646, 2.871], [0.77, -3.458, 1.448], [-0.84, -3.114, 0.815], [-0.015, -1.453, -1.197]]}

C=CO[C@H](/C=C\[N+](=O)[O-])c1ccc(C#N)cc1

Bonds of each atom but hydrogen, with their lengths:
C1: C2 1.331, H18 1.078, H19 1.078
C2: C1 1.331, O3 1.362, H20 1.080
O3: C2 1.362, C4 1.422
C4: O3 1.422, C5 1.501, C10 1.518, H21 1.089
C5: C4 1.501, C6 1.329, H22 1.083
C6: C5 1.329, N7 1.453, H23 1.076
N7: C6 1.453, O8 1.225, O9 1.221
O8: N7 1.225
O9: N7 1.221
C10: C4 1.518, C11 1.393, C17 1.393
C11: C10 1.393, C12 1.388, H24 1.081
C12: C11 1.388, C13 1.394, H25 1.080
C13: C12 1.394, C14 1.434, C16 1.396
C14: C13 1.434, N15 1.158
N15: C14 1.158
C16: C13 1.396, C17 1.387, H26 1.081
C17: C10 1.393, C16 1.387, H27 1.081

Double bonds: C1=C2, C5=C6, N7=O8
Triple bond: C14#N15
Aromatic bonds: C10:C11, C10:C17, C11:C12, C12:C13, C13:C16, C16:C17

Angles: C1–C2–O3 128°, C2–O3–C4 116°, O3–C4–C5 104°, O3–C4–C10 112°, C5–C4–C10 109°, C4–C5–C6 131°, C5–C6–N7 125°, C6–N7–O8 119°, C6–N7–O9 116°, O8–N7–O9 125°, C4–C10–C11 120°, C4–C10–C17 120°, C11–C10–C17 120°, C10–C11–C12 120°, C11–C12–C13 120°, C12–C13–C14 120°, C12–C13–C16 120°, C14–C13–C16 120°, C13–C14–N15 180°, C13–C16–C17 120°, C10–C17–C16 120°

{"atoms": ["C", "C", "O", "C", "C", "C", "N", "O", "O", "C", "C", "C", "C", "C", "N", "C", "C", "H", "H", "H", "H", "H", "H", "H", "H", "H", "H"],
 "positions": [[2.702, 1.361, -0.587], [1.944, 2.237, 0.069], [0.592, 2.217, 0.234], [-0.11, 1.177, -0.435], [-1.546, 1.608, -0.365], [-2.528, 1.498, -1.254], [-2.39, 0.913, -2.577], [-1.376, 0.284, -2.854], [-3.328, 1.097, -3.337], [0.05, -0.159, 0.267], [0.013, -1.346, -0.462], [0.133, -2.568, 0.186], [0.291, -2.604, 1.571], [0.426, -3.863, 2.245], [0.539, -4.877, 2.792], [0.33, -1.417, 2.305], [0.207, -0.2, 1.651], [2.318, 0.477, -1.07], [3.764, 1.541, -0.63], [2.359, 3.103, 0.564], [0.232, 1.101, -1.466], [-1.811, 2.086, 0.57], [-3.526, 1.867, -1.093], [-0.11, -1.312, -1.535], [0.11, -3.49, -0.376], [0.46, -1.455, 3.377], [0.254, 0.723, 2.212]]}

O=C(CS)C(=O)CBr

Bonds of each atom but hydrogen, with their lengths:
O1: C2 1.208
C2: O1 1.208, C3 1.502, C5 1.536
C3: C2 1.502, S4 1.817, H9 1.087, H10 1.087
S4: C3 1.817, H11 1.338
C5: C2 1.536, O6 1.208, C7 1.502
O6: C5 1.208
C7: C5 1.502, Br8 1.941, H12 1.083, H13 1.084
Br8: C7 1.941

Double bonds: O1=C2, C5=O6

Angles: O1–C2–C3 124°, O1–C2–C5 119°, C3–C2–C5 116°, C2–C3–S4 109°, C2–C5–O6 120°, C2–C5–C7 117°, O6–C5–C7 123°, C5–C7–Br8 106°

{"atoms": ["O", "C", "C", "S", "C", "O", "C", "Br", "H", "H", "H", "H", "H"],
 "positions": [[0.524, 0.774, 1.673], [-0.104, 0.128, 0.868], [-0.872, -1.121, 1.195], [-0.051, -2.549, 0.427], [-0.181, 0.608, -0.589], [-1.067, 0.215, -1.31], [0.856, 1.604, -1.025], [2.49, 0.598, -1.32], [-1.899, -1.056, 0.845], [-0.846, -1.277, 2.27], [-0.498, -2.315, -0.812], [1.075, 2.33, -0.252], [0.572, 2.059, -1.967]]}

Nc1ccc([C@H](C=O)/C=C\[SiH3])cc1

Bonds of each atom but hydrogen, with their lengths:
N1: C2 1.393, H14 1.006, H15 1.006
C2: N1 1.393, C3 1.399, C13 1.395
C3: C2 1.399, C4 1.384, H16 1.083
C4: C3 1.384, C5 1.397, H17 1.082
C5: C4 1.397, C6 1.517, C12 1.392
C6: C5 1.517, C7 1.518, C9 1.507, H18 1.096
C7: C6 1.518, O8 1.207, H19 1.105
O8: C7 1.207
C9: C6 1.507, C10 1.340, H20 1.085
C10: C9 1.340, Si11 1.862, H21 1.085
Si11: C10 1.862, H22 1.478, H23 1.477, H24 1.477
C12: C5 1.392, C13 1.389, H25 1.083
C13: C2 1.395, C12 1.389, H26 1.083

Double bonds: C7=O8, C9=C10
Aromatic bonds: C2:C3, C2:C13, C3:C4, C4:C5, C5:C12, C12:C13

Angles: N1–C2–C3 121°, N1–C2–C13 121°, C3–C2–C13 119°, C2–C3–C4 121°, C3–C4–C5 121°, C4–C5–C6 120°, C4–C5–C12 118°, C6–C5–C12 122°, C5–C6–C7 107°, C5–C6–C9 114°, C7–C6–C9 112°, C6–C7–O8 125°, C6–C9–C10 124°, C9–C10–Si11 126°, C5–C12–C13 121°, C2–C13–C12 120°

{"atoms": ["N", "C", "C", "C", "C", "C", "C", "O", "C", "C", "Si", "C", "C", "H", "H", "H", "H", "H", "H", "H", "H", "H", "H", "H", "H", "H"],
 "positions": [[-0.051, 2.658, -2.964], [-0.277, 1.725, -1.955], [-0.23, 2.106, -0.61], [-0.385, 1.167, 0.395], [-0.587, -0.182, 0.095], [-0.785, -1.193, 1.208], [-2.199, -1.005, 1.727], [-2.489, -0.701, 2.858], [0.241, -1.116, 2.309], [1.565, -1.18, 2.116], [2.43, -1.389, 0.48], [-0.643, -0.555, -1.245], [-0.487, 0.38, -2.26], [-0.444, 2.413, -3.857], [-0.267, 3.608, -2.712], [-0.064, 3.146, -0.356], [-0.338, 1.482, 1.429], [-0.762, -2.188, 0.749], [-2.982, -1.136, 0.958], [-0.164, -1.004, 3.309], [2.186, -1.118, 3.004], [1.7, -2.347, -0.376], [3.781, -1.928, 0.737], [2.565, -0.109, -0.244], [-0.793, -1.596, -1.503], [-0.517, 0.064, -3.295]]}

COC(=O)CC(=O)/C=C(\O)c1ccc(C#N)cc1

Bonds of each atom but hydrogen, with their lengths:
C1: O2 1.435, H19 1.086, H20 1.085, H21 1.083
O2: C1 1.435, C3 1.336
C3: O2 1.336, O4 1.206, C5 1.508
O4: C3 1.206
C5: C3 1.508, C6 1.520, H22 1.085, H23 1.090
C6: C5 1.520, O7 1.237, C8 1.440
O7: C6 1.237
C8: C6 1.440, C9 1.366, H24 1.076
C9: C8 1.366, O10 1.325, C11 1.473
O10: C9 1.325, H25 0.995
C11: C9 1.473, C12 1.397, C18 1.399
C12: C11 1.397, C13 1.386, H26 1.080
C13: C12 1.386, C14 1.394, H27 1.080
C14: C13 1.394, C15 1.433, C17 1.398
C15: C14 1.433, N16 1.158
N16: C15 1.158
C17: C14 1.398, C18 1.384, H28 1.080
C18: C11 1.399, C17 1.384, H29 1.080

Double bonds: C3=O4, C6=O7, C8=C9
Triple bond: C15#N16
Aromatic bonds: C11:C12, C11:C18, C12:C13, C13:C14, C14:C17, C17:C18

Angles: C1–O2–C3 114°, O2–C3–O4 124°, O2–C3–C5 111°, O4–C3–C5 125°, C3–C5–C6 112°, C5–C6–O7 119°, C5–C6–C8 119°, O7–C6–C8 123°, C6–C8–C9 120°, C8–C9–O10 122°, C8–C9–C11 124°, O10–C9–C11 114°, C9–C11–C12 119°, C9–C11–C18 121°, C12–C11–C18 119°, C11–C12–C13 120°, C12–C13–C14 120°, C13–C14–C15 120°, C13–C14–C17 120°, C15–C14–C17 120°, C14–C15–N16 180°, C14–C17–C18 120°, C11–C18–C17 120°

{"atoms": ["C", "O", "C", "O", "C", "C", "O", "C", "C", "O", "C", "C", "C", "C", "C", "N", "C", "C", "H", "H", "H", "H", "H", "H", "H", "H", "H", "H", "H"],
 "positions": [[3.367, 3.369, -1.04], [2.301, 3.009, -1.93], [2.106, 1.693, -2.053], [2.763, 0.859, -1.48], [0.945, 1.391, -2.967], [-0.323, 1.069, -2.193], [-1.387, 1.586, -2.555], [-0.239, 0.156, -1.082], [-1.356, -0.151, -0.359], [-2.547, 0.346, -0.661], [-1.359, -1.056, 0.803], [-2.576, -1.538, 1.291], [-2.605, -2.394, 2.381], [-1.413, -2.77, 2.999], [-1.439, -3.646, 4.133], [-1.459, -4.353, 5.05], [-0.191, -2.286, 2.523], [-0.168, -1.435, 1.432], [4.307, 2.958, -1.396], [3.164, 2.991, -0.043], [3.393, 4.452, -1.044], [0.733, 2.228, -3.624], [1.21, 0.511, -3.553], [0.714, -0.28, -0.837], [-2.408, 0.925, -1.458], [-3.494, -1.239, 0.808], [-3.544, -2.771, 2.758], [0.727, -2.574, 3.014], [0.779, -1.051, 1.083]]}

OCOc1ccccc1

Bonds of each atom but hydrogen, with their lengths:
O1: C2 1.396, H10 0.960
C2: O1 1.396, O3 1.403, H11 1.089, H12 1.089
O3: C2 1.403, C4 1.373
C4: O3 1.373, C5 1.393, C9 1.390
C5: C4 1.393, C6 1.385, H13 1.081
C6: C5 1.385, C7 1.394, H14 1.082
C7: C6 1.394, C8 1.387, H15 1.080
C8: C7 1.387, C9 1.394, H16 1.080
C9: C4 1.390, C8 1.394, H17 1.078

Aromatic bonds: C4:C5, C4:C9, C5:C6, C6:C7, C7:C8, C8:C9

Angles: O1–C2–O3 113°, C2–O3–C4 118°, O3–C4–C5 115°, O3–C4–C9 124°, C5–C4–C9 120°, C4–C5–C6 120°, C5–C6–C7 120°, C6–C7–C8 119°, C7–C8–C9 121°, C4–C9–C8 119°

{"atoms": ["O", "C", "O", "C", "C", "C", "C", "C", "C", "H", "H", "H", "H", "H", "H", "H", "H"],
 "positions": [[-1.483, -2.431, 0.877], [-0.471, -2.448, -0.085], [0.602, -1.597, 0.222], [0.41, -0.248, 0.053], [1.563, 0.532, 0.112], [1.476, 1.904, -0.058], [0.242, 2.509, -0.291], [-0.9, 1.723, -0.34], [-0.83, 0.342, -0.163], [-1.116, -2.76, 1.701], [-0.02, -3.435, -0.177], [-0.938, -2.153, -1.024], [2.513, 0.045, 0.284], [2.375, 2.504, -0.015], [0.177, 3.579, -0.426], [-1.864, 2.181, -0.506], [-1.732, -0.248, -0.162]]}

N#C[C@@H]1C=C[C@H](S)C=C1

Bonds of each atom but hydrogen, with their lengths:
N1: C2 1.157
C2: N1 1.157, C3 1.472
C3: C2 1.472, C4 1.506, C9 1.506, H10 1.095
C4: C3 1.506, C5 1.332, H11 1.081
C5: C4 1.332, C6 1.492, H12 1.082
C6: C5 1.492, S7 1.834, C8 1.492, H13 1.093
S7: C6 1.834, H14 1.338
C8: C6 1.492, C9 1.331, H15 1.083
C9: C3 1.506, C8 1.331, H16 1.081

Double bonds: C4=C5, C8=C9
Triple bond: N1#C2

Angles: N1–C2–C3 180°, C2–C3–C4 110°, C2–C3–C9 110°, C4–C3–C9 113°, C3–C4–C5 123°, C4–C5–C6 124°, C5–C6–S7 111°, C5–C6–C8 113°, S7–C6–C8 110°, C6–C8–C9 124°, C3–C9–C8 123°

{"atoms": ["N", "C", "C", "C", "C", "C", "S", "C", "C", "H", "H", "H", "H", "H", "H", "H"],
 "positions": [[0.707, -2.924, -1.741], [0.578, -2.232, -0.823], [0.413, -1.349, 0.343], [-1.019, -0.897, 0.451], [-1.378, 0.386, 0.444], [-0.413, 1.513, 0.287], [-0.806, 2.493, -1.213], [1.012, 1.072, 0.264], [1.389, -0.205, 0.269], [0.654, -1.963, 1.217], [-1.767, -1.672, 0.538], [-2.424, 0.652, 0.526], [-0.563, 2.245, 1.085], [-0.582, 1.494, -2.075], [1.76, 1.853, 0.209], [2.437, -0.466, 0.22]]}